Effects of one substituent, calculated (gas phase, 298.15 K, ±0.02 eV):

**Bond dissociation enthalpy**

substituent: molecule | product | bond dissociation enthalpy (eV)
tert-butyl: CC(C)(C)N1CCN(C=O)CC1 | CC(C)(C)N1[CH]CN(C=O)CC1 + [H] | 4.022
aminomethyl: NCN1CCN(C=O)CC1 | NCN1[CH]CN(C=O)CC1 + [H] | 4.035
hydroxymethyl: O=CN1CCN(CO)CC1 | O=CN1C[CH]N(CO)CC1 + [H] | 4.038
ethyl: CCN1CCN(C=O)CC1 | CCN1[CH]CN(C=O)CC1 + [H] | 4.038
dimethylamino: CN(C)N1CCN(C=O)CC1 | CN(C)N1[CH]CN(C=O)CC1 + [H] | 4.044
H: O=CN1CCNCC1 | O=CN1C[CH]NCC1 + [H] | 4.053
amino: NN1CCN(C=O)CC1 | NN1[CH]CN(C=O)CC1 + [H] | 4.090
carbamoyl: NC(=O)N1CCN(C=O)CC1 | NC(=O)N1[CH]CN(C=O)CC1 + [H] | 4.099
nitro: O=CN1CCN([N+](=O)[O-])CC1 | O=CN1C[CH]N([N+](=O)[O-])CC1 + [H] | 4.101
isopropyl: CC(C)N1CCN(C=O)CC1 | CC(C)N1[CH]CN(C=O)CC1 + [H] | 4.113
methoxy: CON1CCN(C=O)CC1 | CON1[CH]CN(C=O)CC1 + [H] | 4.171
acetoxy: CC(=O)ON1CCN(C=O)CC1 | CC(=O)ON1[CH]CN(C=O)CC1 + [H] | 4.200

ethynyl: C#CCCc1cccc(CC)c1 | C#C[CH2] + [CH2]c1cccc(CC)c1 | 2.891
phenyl: CCc1cccc(CCc2ccccc2)c1 | [CH2]c1cccc(CC)c1 + [CH2]c1ccccc1 | 2.909
amino: CCc1cccc(CCN)c1 | [CH2]c1cccc(CC)c1 + [CH2]N | 3.081
methoxycarbonyl: CCc1cccc(CCC(=O)OC)c1 | [CH2]c1cccc(CC)c1 + [CH2]C(=O)OC | 3.237
methoxy: CCc1cccc(CCOC)c1 | [CH2]c1cccc(CC)c1 + [CH2]OC | 3.242
hydroxy: CCc1cccc(CCO)c1 | [CH2]c1cccc(CC)c1 + [CH2]O | 3.283
chloro: CCc1cccc(CCCl)c1 | [CH2]c1cccc(CC)c1 + [CH2]Cl | 3.333
ethyl: CCCCc1cccc(CC)c1 | [CH2]CC + [CH2]c1cccc(CC)c1 | 3.348
isopropyl: CCc1cccc(CCC(C)C)c1 | [CH2]c1cccc(CC)c1 + [CH2]C(C)C | 3.355
aminomethyl: CCc1cccc(CCCN)c1 | [CH2]c1cccc(CC)c1 + [CH2]CN | 3.386
fluoro: CCc1cccc(CCF)c1 | [CH2]c1cccc(CC)c1 + [CH2]F | 3.471
trifluoromethyl: CCc1cccc(CCC(F)(F)F)c1 | [CH2]c1cccc(CC)c1 + [CH2]C(F)(F)F | 3.516

**Deprotonation enthalpy**

substituent: molecule | product | deprotonation enthalpy (eV)
methylsulfonyl: CC(=O)C(C)CCS(C)(=O)=O | CC(=O)[C-](C)CCS(C)(=O)=O | 15.396
nitro: CC(=O)C(C)CC[N+](=O)[O-] | CC(=O)[C-](C)CC[N+](=O)[O-] | 15.491
formyl: CC(=O)C(C)CCC=O | CC(=O)[C-](C)CCC=O | 15.653
acetoxy: CC(=O)OCCC(C)C(C)=O | CC(=O)OCC[C-](C)C(C)=O | 15.791
methylthio: CSCCC(C)C(C)=O | CSCC[C-](C)C(C)=O | 15.806
phenyl: CC(=O)C(C)CCc1ccccc1 | CC(=O)[C-](C)CCc1ccccc1 | 15.819
benzyl: CC(=O)C(C)CCCc1ccccc1 | CC(=O)[C-](C)CCCc1ccccc1 | 15.847
ethynyl: C#CCCC(C)C(C)=O | C#CCC[C-](C)C(C)=O | 15.868
isopropyl: CC(=O)C(C)CCC(C)C | CC(=O)[C-](C)CCC(C)C | 15.927
aminomethyl: CC(=O)C(C)CCCN | CC(=O)[C-](C)CCCN | 16.026
H: CCC(C)C(C)=O | CC[C-](C)C(C)=O | 16.033
dimethylamino: CC(=O)C(C)CCN(C)C | CC(=O)[C-](C)CCN(C)C | 16.048